**Enthalpies of homolysis, computed (isolated molecules, 298.15 K, from a machine-learned potential, ±2 kJ/mol)**

**(4-aminophenyl)acetylene (C#Cc1ccc(N)cc1)**

{"bond": "C-C", "radicals_formed": "[C]#C + Nc1cc[c]cc1", "enthalpy_of_homolysis_kj_per_mol": 591.1}
{"bond": "C-H", "radicals_formed": "[C]#Cc1ccc(N)cc1 + hydrogen atom ([H])", "enthalpy_of_homolysis_kj_per_mol": 529.0}
{"bond": "C-H", "radicals_formed": "C#Cc1[c]cc(N)cc1 + hydrogen atom ([H])", "enthalpy_of_homolysis_kj_per_mol": 475.9}
{"bond": "C-H", "radicals_formed": "C#Cc1c[c]c(N)cc1 + hydrogen atom ([H])", "enthalpy_of_homolysis_kj_per_mol": 474.4}
{"bond": "C-N", "radicals_formed": "C#Cc1cc[c]cc1 + amino radical ([NH2])", "enthalpy_of_homolysis_kj_per_mol": 439.0}
{"bond": "N-H", "radicals_formed": "C#Cc1ccc([NH])cc1 + hydrogen atom ([H])", "enthalpy_of_homolysis_kj_per_mol": 377.7}

**(4-methoxyphenyl)acetylene (C#Cc1ccc(OC)cc1)**

{"bond": "C-C", "radicals_formed": "[C]#C + COc1cc[c]cc1", "enthalpy_of_homolysis_kj_per_mol": 590.0}
{"bond": "C-H", "radicals_formed": "[C]#Cc1ccc(OC)cc1 + hydrogen atom ([H])", "enthalpy_of_homolysis_kj_per_mol": 537.7}
{"bond": "C-H", "radicals_formed": "C#Cc1[c]cc(OC)cc1 + hydrogen atom ([H])", "enthalpy_of_homolysis_kj_per_mol": 475.6}
{"bond": "C-H", "radicals_formed": "C#Cc1c[c]c(OC)cc1 + hydrogen atom ([H])", "enthalpy_of_homolysis_kj_per_mol": 471.7}
{"bond": "C-O", "radicals_formed": "C#Cc1cc[c]cc1 + methoxy radical (C[O])", "enthalpy_of_homolysis_kj_per_mol": 428.1}
{"bond": "C-H", "radicals_formed": "C#Cc1ccc(O[CH2])cc1 + hydrogen atom ([H])", "enthalpy_of_homolysis_kj_per_mol": 409.3}
{"bond": "C-O", "radicals_formed": "C#Cc1ccc([O])cc1 + methyl radical ([CH3])", "enthalpy_of_homolysis_kj_per_mol": 266.1}

**(4-nitrophenyl)acetylene (C#Cc1ccc([N+](=O)[O-])cc1)**

{"bond": "C-C", "radicals_formed": "[C]#C + O=[N+]([O-])c1cc[c]cc1", "enthalpy_of_homolysis_kj_per_mol": 584.6}
{"bond": "C-H", "radicals_formed": "[C]#Cc1ccc([N+](=O)[O-])cc1 + hydrogen atom ([H])", "enthalpy_of_homolysis_kj_per_mol": 554.4}
{"bond": "C-H", "radicals_formed": "C#Cc1c[c]c([N+](=O)[O-])cc1 + hydrogen atom ([H])", "enthalpy_of_homolysis_kj_per_mol": 484.5}
{"bond": "C-H", "radicals_formed": "C#Cc1[c]cc([N+](=O)[O-])cc1 + hydrogen atom ([H])", "enthalpy_of_homolysis_kj_per_mol": 480.2}
{"bond": "C-N", "radicals_formed": "C#Cc1cc[c]cc1 + O=[N+][O-]", "enthalpy_of_homolysis_kj_per_mol": 306.4}